# Proton affinities of N#Cc1cscc1S (calculated, isolated molecules, 298.15 K, ±0.5 kcal/mol)

ion formed: atom | proton affinity (kcal/mol)
[NH+]#Cc1cscc1S: N | 193.1
N#Cc1cscc1[SH2+]: S | 180.7